Computed geometry of C[C@H](CCc1cccnc1)[C@@H]1COCN1/C=N\O, C13H19N3O2 (isolated molecules, Å, at the energy minimum)

37
C[C@H](CCc1cccnc1)[C@@H]1COCN1/C=N\O
H -1.72 2.19 2.37
H -0.70 2.39 -2.65
H -3.45 0.77 3.47
H -2.10 2.32 -1.57
C -1.34 1.71 -2.08
H -0.33 -0.75 -3.74
C 0.46 0.03 -1.82
C -2.32 -1.03 3.16
H 1.10 0.66 -2.44
C -0.43 0.52 1.96
C 0.64 1.31 1.25
C -0.31 -0.86 2.12
H 3.67 -2.27 1.28
H 0.58 -1.36 1.75
H 1.80 -2.86 -1.14
C -0.52 0.93 -1.06
H 0.14 -2.51 -0.58
H -1.27 -1.20 -2.29
N 3.50 -0.97 -0.05
H 0.96 2.14 1.88
O 2.93 -2.02 0.71
C 2.63 -0.46 -0.83
C -1.58 1.12 2.46
C 0.15 1.90 -0.08
H -3.06 -1.68 3.63
H -1.86 1.06 -2.78
H 0.99 2.40 -0.58
H -1.19 0.27 -0.50
H 1.51 0.68 1.11
O 0.51 -2.20 -2.58
N -1.23 -1.63 2.70
N 1.30 -0.81 -0.96
H -0.57 2.68 0.14
C 0.95 -2.20 -1.24
H 2.97 0.40 -1.39
C -2.55 0.34 3.07
C -0.27 -1.02 -2.69

Rotational constants (GHz): 0.545, 0.330, 0.279